# Calculated deprotonation enthalpies (isolated molecules, 298.15 K, ±0.019 eV)

## CCCCCCC#N

ion formed,atom,deprotonation enthalpy (eV)
CCCCC[CH-]C#N,C,16.199

## glycerol, OCC(O)CO

ion formed,atom,deprotonation enthalpy (eV)
[O-]CC(O)CO,O,15.345
[O-]C(CO)CO,O,15.642